# Computed enthalpies of homolysis (isolated molecules, 298.15 K, ±0.02 eV)

## CC(=O)NCC(N)(O)C1CCC1

bond: radicals formed; enthalpy of homolysis (eV)
C-C: [CH3] + NC(O)(CN[C]=O)C1CCC1; 3.865
C-N: C[C]=O + [NH]CC(N)(O)C1CCC1; 4.211
C-N: CC([NH])=O + [CH2]C(N)(O)C1CCC1; 4.321
C-C: [CH2]NC(C)=O + N[C](O)C1CCC1; 3.590
C-N: CC(=O)NC[C](O)C1CCC1 + [NH2]; 3.749
C-O: CC(=O)NC[C](N)C1CCC1 + [OH]; 4.175
C-C: CC(=O)NC[C](N)O + [CH]1CCC1; 3.733
C-H: [CH2]C(=O)NCC(N)(O)C1CCC1 + [H]; 4.274
N-H: CC(=O)[N]CC(N)(O)C1CCC1 + [H]; 4.684
C-H: CC(=O)N[CH]C(N)(O)C1CCC1 + [H]; 4.194
N-H: CC(=O)NCC([NH])(O)C1CCC1 + [H]; 4.450
O-H: CC(=O)NCC(N)([O])C1CCC1 + [H]; 4.611
C-H: CC(=O)NCC(N)(O)[C]1CCC1 + [H]; 4.314
C-H: CC(=O)NCC(N)(O)C1[CH]CC1 + [H]; 4.379
C-H: CC(=O)NCC(N)(O)C1C[CH]C1 + [H]; 4.345

## CC(=O)NCC(N)(O)CO

C-C: [CH3] + NC(O)(CO)CN[C]=O; 3.938
C-N: C[C]=O + [NH]CC(N)(O)CO; 4.251
C-N: CC([NH])=O + [CH2]C(N)(O)CO; 4.362
C-C: [CH2]NC(C)=O + N[C](O)CO; 3.687
C-N: CC(=O)NC[C](O)CO + [NH2]; 3.854
C-O: CC(=O)NC[C](N)CO + [OH]; 4.249
C-C: CC(=O)NC[C](N)O + [CH2]O; 3.692
C-O: [CH2]C(N)(O)CNC(C)=O + [OH]; 4.266
C-H: [CH2]C(=O)NCC(N)(O)CO + [H]; 4.274
N-H: CC(=O)[N]CC(N)(O)CO + [H]; 4.694
C-H: CC(=O)N[CH]C(N)(O)CO + [H]; 4.230
N-H: CC(=O)NCC([NH])(O)CO + [H]; 4.452
O-H: CC(=O)NCC(N)([O])CO + [H]; 4.692
C-H: CC(=O)NCC(N)(O)[CH]O + [H]; 4.101
O-H: CC(=O)NCC(N)(O)C[O] + [H]; 4.675

## CC(=O)OC(N)(O)CC(N)=O

C-C: [CH3] + NC(=O)CC(N)(O)O[C]=O; 4.051
C-O: C[C]=O + NC(=O)CC(N)([O])O; 4.232
C-O: CC([O])=O + N[C](O)CC(N)=O; 3.944
C-N: CC(=O)O[C](O)CC(N)=O + [NH2]; 3.961
C-O: CC(=O)O[C](N)CC(N)=O + [OH]; 4.350
C-C: CC(=O)O[C](N)O + [CH2]C(N)=O; 3.721
C-C: [CH2]C(N)(O)OC(C)=O + N[C]=O; 3.906
C-N: CC(=O)OC(N)(O)C[C]=O + [NH2]; 4.423
C-H: [CH2]C(=O)OC(N)(O)CC(N)=O + [H]; 4.206
N-H: CC(=O)OC([NH])(O)CC(N)=O + [H]; 4.569
O-H: CC(=O)OC(N)([O])CC(N)=O + [H]; 4.800
C-H: CC(=O)OC(N)(O)[CH]C(N)=O + [H]; 4.195
N-H: CC(=O)OC(N)(O)CC([NH])=O + [H]; 4.918